Bond dissociation enthalpy by substituent (computed, isolated molecules, 298.15 K, from a machine-learned potential, ±0.5 kcal/mol)

substituent: molecule; product; bond dissociation enthalpy (kcal/mol)
fluoro: CC(C)(C)COC(=O)C(O)F; CC(C)(C)COC(=O)[C](O)F + [H]; 91.8
methoxycarbonyl: COC(=O)C(O)C(=O)OCC(C)(C)C; COC(=O)[C](O)C(=O)OCC(C)(C)C + [H]; 82.6
vinyl: C=CC(O)C(=O)OCC(C)(C)C; C=C[C](O)C(=O)OCC(C)(C)C + [H]; 73.1
methylthio: CSC(O)C(=O)OCC(C)(C)C; CS[C](O)C(=O)OCC(C)(C)C + [H]; 83.8
acetyl: CC(=O)C(O)C(=O)OCC(C)(C)C; CC(=O)[C](O)C(=O)OCC(C)(C)C + [H]; 77.5
tert-butyl: CC(C)(C)COC(=O)C(O)C(C)(C)C; CC(C)(C)COC(=O)[C](O)C(C)(C)C + [H]; 84.6
formyl: CC(C)(C)COC(=O)C(O)C=O; CC(C)(C)COC(=O)[C](O)C=O + [H]; 76.3
ethyl: CCC(O)C(=O)OCC(C)(C)C; CC[C](O)C(=O)OCC(C)(C)C + [H]; 83.2